Computed positions (bohr), relaxed molecules. Atoms in the order of the SMILES, hydrogens last

CC(=O)CC(=O)C(=O)CCC(=O)O

23
CC(=O)CC(=O)C(=O)CCC(=O)O
C 1.288 2.166 6.960
C 2.045 1.816 4.249
O 2.268 3.563 2.786
C 2.543 -0.874 3.383
C 2.678 -0.950 0.542
O 4.550 -1.501 -0.636
C 0.216 -0.284 -0.830
O -1.741 -0.261 0.353
C 0.414 0.305 -3.597
C -2.159 0.486 -4.830
C -3.460 -2.039 -4.890
O -2.509 -4.028 -4.330
O -5.863 -1.841 -5.700
H 2.545 1.114 8.203
H 1.307 4.160 7.441
H -0.611 1.408 7.216
H 1.039 -2.106 4.066
H 4.337 -1.520 4.159
H 1.445 2.088 -3.759
H 1.595 -1.129 -4.481
H -3.382 1.810 -3.839
H -2.000 1.150 -6.774
H -6.546 -3.533 -5.699

C=C/C=C(/CCl)C(=O)C(C)C

24
C=C/C=C(/CCl)C(=O)C(C)C
C 7.409 -0.081 1.703
C 4.899 0.225 1.592
C 3.646 0.808 -0.776
C 1.149 1.093 -1.195
C 0.243 1.571 -3.826
Cl -1.359 4.564 -4.036
C -0.779 0.895 0.874
O -0.284 1.539 3.021
C -3.324 -0.252 0.208
C -5.224 0.163 2.320
C -2.950 -3.072 -0.333
H 8.346 -0.516 3.463
H 8.577 0.110 0.035
H 3.758 0.067 3.274
H 4.892 0.965 -2.402
H -1.110 0.170 -4.475
H 1.817 1.657 -5.138
H -4.006 0.670 -1.509
H -7.049 -0.631 1.791
H -5.465 2.166 2.717
H -4.586 -0.744 4.052
H -1.559 -3.409 -1.813
H -2.309 -4.037 1.372
H -4.731 -3.921 -0.917

C/N=C(\C#N)CC1CC1

19
C/N=C(\C#N)CC1CC1
C -6.037 0.517 1.599
N -3.616 -0.717 1.935
C -1.931 -0.554 0.231
C -2.317 0.853 -2.113
N -2.617 1.938 -3.991
C 0.614 -1.774 0.533
C 2.713 0.147 0.654
C 3.851 1.143 -1.751
C 5.336 -0.625 -0.098
H -6.335 1.784 3.192
H -6.220 1.573 -0.164
H -7.502 -0.925 1.685
H 0.536 -2.909 2.248
H 0.948 -3.038 -1.068
H 2.569 1.470 2.206
H 4.408 3.103 -1.805
H 3.117 0.416 -3.510
H 5.592 -2.541 -0.752
H 6.899 0.136 0.965

CC#C[C@@H]1NC(=O)[C@H]1OC(F)(F)F

19
CC#C[C@@H]1NC(=O)[C@H]1OC(F)(F)F
C 6.847 1.174 -0.356
C 4.242 0.695 0.411
C 2.086 0.309 1.040
C -0.515 -0.183 1.780
N -0.960 -2.605 3.060
C -2.654 -3.539 1.352
O -3.875 -5.442 1.231
C -2.324 -1.177 -0.324
O -4.614 0.149 -0.660
C -4.510 2.054 -2.340
F -6.725 3.182 -2.373
F -2.739 3.755 -1.737
F -3.976 1.250 -4.671
H 7.821 2.311 1.053
H 7.869 -0.597 -0.583
H 6.894 2.181 -2.146
H -1.329 1.416 2.785
H -0.153 -3.382 4.597
H -1.384 -1.548 -2.115